Geometry (computed, isolated molecules, Å, at the energy minimum)

36
C11H16N6O3
C 0.93 -0.67 -2.91
C 0.03 0.28 1.61
C -3.10 1.88 -1.74
H 1.07 -1.21 3.53
C -0.89 0.46 2.63
C -2.18 0.86 2.30
O 3.48 -1.82 2.23
C -1.62 0.92 -0.05
H 0.67 -1.62 -1.11
H -0.08 -2.43 -3.63
C -0.31 0.50 0.27
N 5.15 -1.25 3.45
N -1.93 1.12 -1.38
H -2.91 1.00 3.08
H -0.63 0.30 3.67
N 0.64 0.37 -0.76
H 1.57 0.31 -0.37
H -1.11 1.31 -1.94
O 1.33 -0.12 1.80
H 1.94 -1.08 -2.99
H 1.65 0.45 3.78
H -3.55 1.41 0.75
N 4.07 -0.49 3.86
N 4.86 -2.02 2.52
H 0.97 0.39 -3.16
H -3.15 2.86 -1.25
O -1.28 -0.76 -3.85
H 0.36 -1.29 -4.90
N 0.36 -0.78 -1.57
C -0.01 -1.37 -3.88
H -4.01 1.33 -1.48
H -1.51 -0.66 -2.91
C -2.55 1.09 0.98
H -3.10 2.02 -2.82
C 1.70 -0.42 3.13
C 3.11 -0.89 3.09

Structure: CNc1cccc(OCc2nnno2)c1NNCCO

28
C10H13NO3S
H 0.72 0.79 2.95
C -2.09 2.90 -2.12
C -1.25 1.41 -0.36
C -0.93 0.11 0.05
N -2.00 1.60 -1.51
H -1.06 3.50 0.14
H -1.94 0.83 -2.15
C 0.19 0.98 2.03
H -1.24 -0.74 -0.53
C -0.22 -0.08 1.22
O 0.36 -1.78 3.10
C 1.68 -3.28 -1.16
H 2.22 -2.84 1.44
H -1.11 3.35 -2.32
H 1.62 -3.17 -2.23
H 2.47 -1.07 1.37
S 0.23 -1.72 1.68
H -2.66 3.58 -1.48
H 0.17 3.11 2.22
C 1.88 -1.91 1.01
H -2.63 2.81 -3.06
O -0.62 -2.64 0.98
H 0.78 -3.75 -0.76
C 1.87 -1.94 -0.51
O 2.01 -0.91 -1.14
C -0.13 2.26 1.62
H 2.53 -3.92 -0.90
C -0.84 2.49 0.44

Structure: CNc1cccc(S(=O)(=O)CC(C)=O)c1

25
C9H12N2OS
H 2.86 -0.22 2.00
C -0.07 1.50 2.05
N 2.53 -0.48 -0.59
H 1.14 -1.44 -1.88
H 2.85 -1.50 -2.37
H -0.74 2.00 2.72
H 1.93 -0.01 -2.55
H -3.94 1.10 -0.16
S -1.86 2.16 0.08
C 1.10 0.90 2.51
C -0.37 1.42 0.69
C 0.49 0.77 -0.20
H 3.12 -1.15 -0.13
N -2.14 -1.46 -0.42
C -2.52 -0.33 -0.86
C 1.95 0.24 1.63
C 1.66 0.16 0.27
O -1.72 -2.28 -1.47
C -2.96 0.71 0.11
H 1.35 0.95 3.56
H -1.50 -3.10 -1.02
H -3.00 0.30 1.11
C 2.08 -0.88 -1.91
H 0.23 0.74 -1.25
H -2.48 -0.10 -1.92

Structure: CNc1cccc(SC/C=N/O)c1

25
C9H12N2OS
H -0.78 0.27 2.55
C -1.00 -1.78 1.93
O 1.00 -1.19 2.69
C -0.17 0.47 -0.24
C -1.38 1.14 -2.65
H -3.25 0.87 -1.62
C 2.66 0.07 -0.18
C 0.62 0.76 -1.36
H 2.45 0.63 -2.16
H 2.30 -0.96 -0.05
N 0.20 -2.18 2.09
H -1.84 1.39 -3.59
C -1.56 -0.44 2.29
C 0.00 1.09 -2.57
C -2.17 0.85 -1.55
H 1.85 -1.63 2.74
N 2.01 0.75 -1.27
H 0.61 1.32 -3.43
H 0.31 0.22 0.70
S -2.65 0.22 1.01
H 3.73 0.05 -0.37
H -2.22 -0.54 3.16
H 2.50 0.60 0.76
C -1.56 0.52 -0.34
H -1.66 -2.51 1.47

Structure: CNc1cccc(SC/C=N\O)c1

23
C8H9N3O3
H -0.64 -0.89 -2.61
H 1.26 -2.38 -2.23
C -0.23 1.11 1.59
H 0.52 2.34 2.99
C 0.96 -1.70 -1.45
C -2.44 0.76 -2.07
H -1.88 1.00 -2.97
H -3.25 1.48 -1.98
H -2.86 -0.24 -2.17
O -1.40 1.43 1.76
H 1.74 1.52 2.08
C 1.21 -0.80 0.72
C -0.55 0.05 -0.67
C 0.16 0.10 0.56
N 1.90 -0.88 2.02
O 1.31 -1.42 2.94
C -0.12 -0.85 -1.66
O 3.02 -0.39 2.09
C 1.64 -1.69 -0.24
H -2.01 1.28 -0.06
H 2.46 -2.37 -0.04
N -1.60 0.88 -0.89
N 0.77 1.67 2.29

Structure: CNc1cccc([N+](=O)[O-])c1C(N)=O

40
C13H24N2Si
H -1.38 2.24 -0.79
C -0.10 3.22 1.34
H -0.38 -0.18 1.93
H 1.08 0.77 1.68
H 0.81 0.37 -3.67
H -2.12 2.27 2.88
H -2.38 -2.78 -1.30
H 0.07 1.09 3.09
H 1.56 -4.53 0.39
H -0.67 3.97 0.79
H 2.86 1.56 -1.84
H -2.66 0.97 1.82
Si 0.58 0.84 -1.25
H -0.29 1.72 -3.40
C 2.51 -2.64 0.03
C -2.16 1.94 1.85
H -0.04 3.53 2.38
C 0.17 -3.00 -0.25
C 1.44 -3.50 0.09
H 3.14 -0.62 -0.42
H -2.78 2.65 1.29
C 0.05 0.82 2.03
N -0.04 -1.74 -0.63
H 1.87 2.96 -1.40
C -2.26 -3.28 -0.34
C 2.31 -1.31 -0.37
C -0.90 1.42 -0.24
H -1.59 0.57 -0.30
H 2.55 1.92 -0.14
H -2.97 -4.10 -0.27
C 1.03 -0.90 -0.69
C 2.10 1.92 -1.14
H -0.83 0.06 -3.11
C -0.76 1.85 1.24
C 0.01 0.74 -3.02
H 0.91 3.20 0.93
H -0.83 -4.66 0.32
H -2.47 -2.55 0.44
H 3.50 -2.99 0.30
N -0.93 -3.83 -0.24

Structure: CNc1cccc([Si](C)(C)CC(C)(C)C)n1